Calculated positions (Å) and forces (eV/Å, ±0.009), distorted molecules. Atoms in the order of the SMILES, hydrogens last

**C=CC(=O)OCc1ccc(Cl)cc1**

Energy above the relaxed shape: 0.377 eV

atom x y z Fx Fy Fz
C1 1.143 0.355 4.105 -0.241 -0.206 0.646
C2 1.605 0.279 2.878 0.061 0.688 -2.083
C3 0.848 0.936 1.720 1.928 -1.771 1.904
O4 -0.197 1.465 1.837 -2.174 1.290 -0.003
O5 1.518 0.773 0.596 0.387 -0.094 -1.024
C6 0.870 1.294 -0.589 1.473 -1.196 -0.897
C7 -0.056 0.312 -1.211 -0.717 -1.133 -0.600
C8 0.385 -0.691 -2.120 0.537 1.923 1.502
C9 -0.475 -1.612 -2.633 2.191 -1.355 -2.118
C10 -1.764 -1.558 -2.319 -3.630 -0.140 1.449
Cl11 -2.884 -2.723 -2.964 0.129 -0.052 -0.160
C12 -2.292 -0.649 -1.394 0.607 0.968 -0.433
C13 -1.418 0.334 -0.892 -0.286 -0.856 0.086
H14 1.677 -0.126 4.917 -0.221 0.213 0.026
H15 0.201 0.865 4.259 0.071 -0.049 0.260
H16 2.531 -0.180 2.572 0.103 -0.195 0.265
H17 1.696 1.471 -1.290 -0.155 0.173 0.351
H18 0.387 2.185 -0.334 -0.738 1.357 0.287
H19 1.420 -0.689 -2.389 0.465 -0.150 -0.170
H20 -0.134 -2.365 -3.372 -0.164 0.588 0.669
H21 -3.359 -0.610 -1.175 0.409 -0.192 -0.022
H22 -1.788 1.051 -0.181 -0.033 0.189 0.064

**COCCSCSC**

Energy above the relaxed shape: 1.059 eV

atom x y z Fx Fy Fz
C1 -2.706 0.275 -1.790 -0.555 0.878 -0.913
O2 -1.581 0.277 -0.969 -0.358 -0.087 0.721
C3 -0.674 1.225 -1.367 1.876 -0.090 -1.783
C4 0.569 1.163 -0.529 0.277 3.140 3.355
S5 1.524 -0.311 -0.497 0.605 -0.467 -0.509
C6 0.583 -1.343 0.623 2.225 0.042 1.166
S7 0.538 -0.843 2.366 0.674 0.094 0.071
C8 2.321 -0.986 2.769 -1.849 -4.026 -4.985
H9 -2.440 -0.096 -2.823 -0.315 0.662 0.818
H10 -3.220 1.322 -1.820 0.859 -1.759 -0.115
H11 -3.352 -0.447 -1.334 -0.696 -0.211 0.025
H12 -0.296 0.952 -2.392 -0.632 0.486 0.333
H13 -1.078 2.249 -1.386 -0.079 -0.211 0.089
H14 1.287 2.049 -0.791 -1.270 -1.667 0.207
H15 0.284 1.402 0.620 0.545 -0.532 -2.376
H16 -0.400 -1.338 0.348 -2.505 -0.202 -0.880
H17 1.020 -2.338 0.535 -0.090 0.001 -0.002
H18 2.878 -0.440 2.071 0.689 0.792 -1.240
H19 2.485 -0.594 3.634 0.821 1.994 5.570
H20 2.617 -2.071 2.674 -0.224 1.166 0.448

**COC/C=C\C(=O)CCO**

Energy above the relaxed shape: 0.225 eV

atom x y z Fx Fy Fz
C1 -3.451 -2.087 0.885 0.001 -0.017 -0.020
O2 -2.104 -2.151 1.290 0.014 0.024 -0.003
C3 -1.322 -1.197 0.605 0.005 -0.032 -0.003
C4 0.076 -1.323 1.109 -0.028 -0.051 0.025
C5 1.131 -0.581 0.745 -0.008 -0.093 -0.084
C6 1.053 0.509 -0.243 0.285 0.435 0.587
O7 0.007 0.785 -0.815 0.291 -0.027 -0.097
C8 2.348 1.318 -0.438 -1.383 -2.443 -4.747
C9 2.160 2.309 -1.614 0.266 0.090 0.944
O10 1.220 3.307 -1.269 -0.075 0.070 -0.115
H11 -3.879 -1.102 1.095 -0.006 0.010 0.002
H12 -3.995 -2.841 1.446 -0.002 -0.004 0.003
H13 -3.551 -2.289 -0.186 -0.003 0.002 0.011
H14 -1.360 -1.365 -0.478 -0.006 0.002 0.001
H15 -1.705 -0.183 0.772 0.007 0.007 0.002
H16 0.213 -2.107 1.846 -0.006 0.024 0.004
H17 2.096 -0.774 1.195 -0.012 0.006 -0.012
H18 2.624 1.765 0.421 0.976 1.567 2.885
H19 3.114 0.565 -0.759 -0.355 0.563 0.503
H20 3.105 2.820 -1.785 -0.005 0.058 -0.078
H21 1.873 1.809 -2.542 0.016 -0.202 0.196
H22 0.373 2.853 -1.206 0.030 0.010 -0.001

**CC(=O)N[C@](N)(C#N)CC(F)F**

Energy above the relaxed shape: 0.516 eV

atom x y z Fx Fy Fz
C1 -1.905 -2.126 1.154 0.325 0.627 0.757
C2 -1.071 -0.827 1.384 -2.261 -5.100 -10.003
O3 -0.859 -0.348 2.373 1.750 3.971 7.941
N4 -0.606 -0.344 0.133 0.065 0.510 1.346
C5 0.260 0.814 0.139 -0.104 -0.159 -0.309
N6 1.449 0.548 0.932 0.030 0.045 0.046
C7 -0.508 1.986 0.649 0.026 0.105 -0.020
N8 -1.041 2.956 0.985 0.003 -0.051 0.017
C9 0.681 1.157 -1.294 0.069 0.053 0.012
C10 1.463 0.059 -1.973 -0.048 -0.014 0.032
F11 0.617 -0.955 -2.342 0.022 0.012 -0.012
F12 2.003 0.543 -3.116 0.005 0.002 -0.006
H13 -2.784 -2.040 1.787 -0.079 -0.116 -0.011
H14 -2.207 -2.317 0.128 0.127 0.222 0.004
H15 -1.312 -2.965 1.514 -0.005 -0.031 0.015
H16 -0.692 -0.865 -0.721 -0.060 -0.129 0.209
H17 1.150 0.308 1.872 0.102 0.040 -0.031
H18 2.007 1.391 1.000 0.018 -0.004 0.038
H19 -0.190 1.397 -1.903 0.001 -0.006 0.013
H20 1.316 2.040 -1.253 0.017 0.017 -0.032
H21 2.249 -0.372 -1.360 -0.005 0.005 -0.009

**CC(=O)C[C@H]1CC[C@@H]1[S@@](C)=O**

Energy above the relaxed shape: 1.123 eV

atom x y z Fx Fy Fz
C1 1.119 -2.044 -1.367 -0.030 -0.009 0.014
C2 0.438 -0.795 -1.853 0.012 0.014 -0.034
O3 -0.505 -0.836 -2.619 0.023 0.001 0.017
C4 0.930 0.525 -1.301 -0.078 -0.152 -0.077
C5 0.772 0.630 0.206 -1.398 -1.239 -1.327
C6 1.005 1.934 0.811 8.455 0.677 3.247
C7 0.019 1.778 1.868 -2.289 0.062 0.566
C8 -0.630 0.836 0.833 -1.279 -1.023 0.217
S9 -1.456 -0.615 1.543 -0.190 -0.058 0.004
C10 -2.496 -1.046 0.144 -0.004 -0.032 0.026
O11 -0.415 -1.673 1.668 0.054 0.011 -0.029
H12 2.198 -1.911 -1.312 0.017 0.006 -0.002
H13 0.869 -2.874 -2.020 0.002 0.000 0.006
H14 0.759 -2.256 -0.355 0.007 0.003 -0.018
H15 1.993 0.622 -1.539 0.018 0.018 0.014
H16 0.389 1.327 -1.803 -0.004 -0.009 0.010
H17 1.235 -0.221 0.710 0.147 0.310 0.150
H18 1.058 2.795 0.232 -0.788 1.346 -1.293
H19 2.208 1.980 1.316 -2.874 0.072 -1.348
H20 -0.540 2.664 2.156 -0.147 -0.079 0.072
H21 0.312 1.226 2.760 0.338 0.068 -0.193
H22 -1.325 1.354 0.171 0.017 0.013 -0.011
H23 -3.237 -0.258 0.019 -0.005 0.006 -0.002
H24 -1.911 -1.172 -0.763 0.004 -0.001 -0.003
H25 -2.991 -1.976 0.410 -0.008 -0.005 -0.007

**C=CO[C@H](/C=C\P(C)C)P(C)C**

Energy above the relaxed shape: 5.180 eV

atom x y z Fx Fy Fz
C1 -4.053 0.480 -0.874 5.196 1.084 -2.159
C2 -2.731 0.095 -0.684 -3.435 0.698 0.555
O3 -1.601 0.755 -1.100 -2.769 -1.166 -0.937
C4 -0.441 0.144 -0.650 -1.482 6.853 4.035
C5 -0.281 0.710 0.839 2.990 -10.297 -2.731
C6 0.266 -0.087 1.790 -1.845 5.784 1.756
P7 0.771 -1.714 1.745 4.320 -1.032 -0.070
C8 0.992 -2.000 3.509 -5.190 -2.856 0.161
C9 2.757 -1.330 1.645 -2.361 0.411 -6.389
P10 0.920 0.564 -1.558 4.032 2.799 -3.469
C11 0.638 2.408 -1.735 2.256 -0.995 -1.040
C12 0.393 0.183 -3.355 0.032 -0.731 3.778
H13 -4.861 -0.007 -0.529 -2.126 -2.095 1.579
H14 -4.284 1.124 -1.686 -0.030 1.112 -0.249
H15 -2.676 -0.762 -0.032 1.091 -0.114 0.265
H16 -0.313 -0.804 -0.676 -0.805 -6.993 0.166
H17 -0.515 1.614 0.895 -1.970 7.537 0.956
H18 0.289 0.583 2.748 0.377 -1.793 -1.095
H19 -0.294 -2.176 3.677 3.576 0.517 0.729
H20 1.470 -1.426 4.253 0.151 1.625 0.328
H21 1.410 -2.993 3.671 -0.214 -0.289 -0.300
H22 3.024 -0.624 2.343 0.580 1.246 1.779
H23 2.935 -0.751 0.460 -0.345 -1.880 3.526
H24 3.241 -2.289 1.647 0.432 -0.152 0.191
H25 1.339 2.924 -2.422 -0.558 -0.832 -0.257
H26 -0.359 2.512 -1.995 -1.777 0.598 -0.734
H27 0.849 2.941 -0.878 0.103 0.843 2.379
H28 1.100 0.512 -4.022 1.535 0.817 -1.488
H29 -0.566 0.560 -3.466 -1.688 0.878 -0.633
H30 0.347 -0.865 -3.301 -0.076 -1.579 -0.636